# Electron affinities of radicals (computed, gas phase, 298.15 K, machine-learned potential, ±0.5 kcal/mol)

radical: anion; electron affinity (kcal/mol)
CP(C)C1=C(N)C=N[N]1: CP(C)c1[n-]ncc1N; 55.5
CP(C)c1[nH]ncc1[NH]: CP(C)c1[nH]ncc1[NH-]; 34.0